**Reaction energies, computed (gas phase, 298.15 K, machine-learned potential, ±0.8 kcal/mol)**

reaction: type; reaction enthalpy (kcal/mol)
- c1nnc2c(n1)C1OCCCCC21 + ClCl → ClC1CCCOC2c3ncnnc3C12 + Cl: chlorination of a saturated carbon; -29.3
- c1nnc2c(n1)C1OCCCCC21 + ClCl → ClC1CCC2c3nncnc3C2OC1 + Cl: chlorination of a saturated carbon; -29.5
- c1nnc2c(n1)C1OCCCCC21 + O[N+](=O)[O-] → O=[N+]([O-])c1nnc2c(n1)C1OCCCCC21 + O: nitration of the aromatic ring with nitric acid; -21.0
- c1nnc2c(n1)C1OCCCCC21 + ClCl → Clc1nnc2c(n1)C1OCCCCC21 + Cl: chlorination of the aromatic ring; -28.1